## Calculated tautomeric equilibria (gas phase, 298.15 K, ±1.4 to 4 kJ/mol)

tautomer A,tautomer B,ΔH (A to B) (kJ/mol),ΔG (A to B) (kJ/mol)
O=C(CF)OCS,OC(=CF)OCS,120.3,120.1
C=CCCC(=O)OC(C=C)CC#N,C=CCC=C(O)OC(C=C)CC#N,113.7,110.0
C=Cc1ccc(B(O)O)c(C)c1C(C)=O,C=Cc1ccc(B(O)O)c(C)c1C(=C)O,43.6,44.7
NN(CCO)C(F)(F)c1nc(Cc2ncccc2C=NO)ns1,NN(CCO)C(F)(F)C1=NC(=Cc2ncccc2CN=O)NS1,149.6,140.4
NN(CCO)C(F)(F)c1nc(Cc2ncccc2C=NO)ns1,NN(CCO)C(F)(F)c1nc(C=C2NC=CC=C2CN=O)ns1,121.8,112.3
NN(CCO)C(F)(F)c1nc(Cc2ncccc2C=NO)ns1,NN(CCO)C(F)(F)c1nc(C=c2ncccc2=CNO)ns1,136.5,130.8
NN(CCO)C(F)(F)c1nc(Cc2ncccc2C=NO)ns1,NN(CCO)C(F)(F)c1nc(C=C2NC=CC=C2C=NO)ns1,44.2,35.9
O=CCNC(=O)CCc1ccccc1,OC=CNC(O)=CCc1ccccc1,134.1,131.2
O=CCNC(=O)CCc1ccccc1,O=CCN=C(O)CCc1ccccc1,60.9,59.4
O=CCNC(=O)CCc1ccccc1,O=CCNC(O)=CCc1ccccc1,113.3,112.8
O=CCNC(=O)CCc1ccccc1,O=C(CCc1ccccc1)NC=CO,16.4,20.0
O=C(NCC(F)(F)F)c1cccc(Cl)c1,OC(=NCC(F)(F)F)c1cccc(Cl)c1,57.1,57.0
CC(=O)NC1CCC(CN)C1,C=C(O)NC1CCC(CN)C1,114.5,114.5
CC(=O)NC1CCC(CN)C1,CC(O)=NC1CCC(CN)C1,64.3,62.6
COC(=O)c1ccc2cc(C(N)=O)oc2c1,COC(=O)c1ccc2cc(C(=N)O)oc2c1,49.2,51.1